Bonds broken and formed (calculated, gas phase, 298.15 K, bond dissociation enthalpies in kcal/mol, ±0.5 kcal/mol)

COC(=S)CNC(C)=O + Br (hydrogen bromide) → CC(=O)NCBr + COC=S: ΔH 10.3 kcal/mol
  broken: C-C in COC(=S)CNC(C)=O 84.0, Br-H in Br (hydrogen bromide) 87.2
  formed: C-Br in CC(=O)NCBr 64.5, C-H in COC=S 96.4

COC(=S)CO + OO (hydrogen peroxide) → COO (methyl hydroperoxide) + OCC(O)=S: ΔH -2.3 kcal/mol
  broken: O-C in COC(=S)CO 97.0, O-O in OO (hydrogen peroxide) 50.1
  formed: O-O in COO (methyl hydroperoxide) 44.1, C-O in OCC(O)=S 105.3